# Deprotonation enthalpies of CSCC(=O)OC(C)CO, calculated (gas phase, 298.15 K, machine-learned potential, ±0.02 eV)

| ion formed | atom | deprotonation enthalpy (eV) |
| --- | --- | --- |
| CS[CH-]C(=O)OC(C)CO | C | 15.257 |
| CSCC(=O)OC(C)C[O-] | O | 15.937 |